Computed electron affinities of radicals (gas phase, 298.15 K, from a machine-learned potential, ±0.4 kcal/mol):

radical: anion; electron affinity (kcal/mol)
- [N-]=[N+]=NCCC[NH]: [N-]=[N+]=NCCC[NH-]; 24.0
- [NH]Cc1ncc[nH]1: [NH-]Cc1ncc[nH]1; 32.4
- CS(=O)(=O)[CH]C(N)CS: CS(=O)(=O)[CH-]C(N)CS; 55.3
- [CH2]S(=O)(=O)CC(N)CS: [CH2-]S(=O)(=O)CC(N)CS; 57.2
- NCC1=NC=C[N]1: NCc1ncc[n-]1; 60.8
- CS(=O)(=O)CC(N)C[S]: CS(=O)(=O)CC(N)C[S-]; 65.0
- [C]#CCOOC: [C-]#CCOOC; 74.9